# Electron affinities of radicals, computed (gas phase, 298.15 K, ±1.9 kJ/mol)

radical: anion, electron affinity (kJ/mol)
- [O]c1cscc1C=O: O=Cc1cscc1[O-], 249